Enthalpies of homolysis, computed (gas phase, 298.15 K, from a machine-learned potential, ±0.5 kcal/mol)

CCC(CCC(C)(C)C)CNC(C)=O:

bond: radicals formed; enthalpy of homolysis (kcal/mol)
- C-C: CC[CH]CCC(C)(C)C + [CH2]NC(C)=O; 82.7
- C-C: [CH2]CC(CC)CNC(C)=O + C[C](C)C; 86.4
- C-C: [CH2]C + CC(=O)NC[CH]CCC(C)(C)C; 87.2
- C-C: CCC(CC[C](C)C)CNC(C)=O + [CH3]; 87.5
- C-C: CCC(CCC(C)(C)C)CN[C]=O + [CH3]; 88.3
- C-C: CC[CH]CNC(C)=O + [CH2]CC(C)(C)C; 88.6
- C-C: [CH2]C(CC)CNC(C)=O + [CH2]C(C)(C)C; 89.3
- C-C: [CH3] + [CH2]C(CCC(C)(C)C)CNC(C)=O; 89.7
- C-H: CCC([CH]NC(C)=O)CCC(C)(C)C + [H]; 93.7
- C-H: CC[C](CCC(C)(C)C)CNC(C)=O + [H]; 96.8
- C-N: [CH2]C(CC)CCC(C)(C)C + CC([NH])=O; 97.0
- C-N: CCC(C[NH])CCC(C)(C)C + C[C]=O; 97.9
- C-H: C[CH]C(CCC(C)(C)C)CNC(C)=O + [H]; 98.2
- C-H: CCC([CH]CC(C)(C)C)CNC(C)=O + [H]; 98.3
- C-H: CCC(C[CH]C(C)(C)C)CNC(C)=O + [H]; 98.4
- C-H: [CH2]C(=O)NCC(CC)CCC(C)(C)C + [H]; 98.5
- C-H: [CH2]CC(CCC(C)(C)C)CNC(C)=O + [H]; 100.6
- C-H: [CH2]C(C)(C)CCC(CC)CNC(C)=O + [H]; 101.6
- N-H: CCC(CCC(C)(C)C)C[N]C(C)=O + [H]; 107.1

CCC(CCC(F)(F)F)N(C)C:

- C-N: CCC(CCC(F)(F)F)[N]C + [CH3]; 77.1
- C-N: CC[CH]CCC(F)(F)F + C[N]C; 77.5
- C-C: [CH2]C + CN(C)[CH]CCC(F)(F)F; 79.5
- C-C: CC[CH]N(C)C + [CH2]CC(F)(F)F; 81.7
- C-C: [CH3] + [CH2]C(CCC(F)(F)F)N(C)C; 89.0
- C-H: [CH2]N(C)C(CC)CCC(F)(F)F + [H]; 91.2
- C-H: CC[C](CCC(F)(F)F)N(C)C + [H]; 92.5
- C-C: [CH2]C(CC)N(C)C + [CH2]C(F)(F)F; 93.4
- C-H: C[CH]C(CCC(F)(F)F)N(C)C + [H]; 97.9
- C-H: CCC([CH]CC(F)(F)F)N(C)C + [H]; 99.2
- C-H: [CH2]CC(CCC(F)(F)F)N(C)C + [H]; 100.7
- C-H: CCC(C[CH]C(F)(F)F)N(C)C + [H]; 101.7
- C-C: [CH2]CC(CC)N(C)C + F[C](F)F; 102.1
- C-F: CCC(CC[C](F)F)N(C)C + [F]; 128.0

CCC(CCC1CC1)CC(=O)O:

- C-C: CC[CH]CCC1CC1 + [CH2]C(=O)O; 83.6
- C-C: [CH2]C(CC)CC(=O)O + [CH2]C1CC1; 85.5
- C-C: CC[CH]CC(=O)O + [CH2]CC1CC1; 86.9
- C-C: [CH2]C + O=C(O)C[CH]CCC1CC1; 86.9
- C-C: [CH3] + [CH2]C(CCC1CC1)CC(=O)O; 88.6
- C-H: CCC([CH]C(=O)O)CCC1CC1 + [H]; 92.1
- C-C: [CH2]C(CC)CCC1CC1 + O=[C]O; 92.5
- C-H: CCC(C[CH]C1CC1)CC(=O)O + [H]; 95.9
- C-H: CC[C](CCC1CC1)CC(=O)O + [H]; 96.8
- C-H: C[CH]C(CCC1CC1)CC(=O)O + [H]; 97.5
- C-C: [CH2]CC(CC)CC(=O)O + [CH]1CC1; 97.7
- C-H: CCC([CH]CC1CC1)CC(=O)O + [H]; 97.9
- C-H: [CH2]CC(CCC1CC1)CC(=O)O + [H]; 100.9
- C-H: CCC(CC[C]1CC1)CC(=O)O + [H]; 105.8
- C-H: CCC(CCC1[CH]C1)CC(=O)O + [H]; 108.8
- O-H: CCC(CCC1CC1)CC([O])=O + [H]; 108.9
- C-O: CCC(C[C]=O)CCC1CC1 + [OH]; 109.1

CCC(CCC1CC1)OC:

- C-O: CCC([O])CCC1CC1 + [CH3]; 83.3
- C-C: [CH2]C + CO[CH]CCC1CC1; 84.5
- C-C: CC[CH]OC + [CH2]CC1CC1; 85.2
- C-O: CC[CH]CCC1CC1 + C[O]; 85.9
- C-C: [CH2]C(CC)OC + [CH2]C1CC1; 86.2
- C-C: [CH3] + [CH2]C(CCC1CC1)OC; 89.0
- C-H: CC[C](CCC1CC1)OC + [H]; 94.8
- C-H: [CH2]OC(CC)CCC1CC1 + [H]; 95.0
- C-H: CCC(C[CH]C1CC1)OC + [H]; 97.2
- C-C: [CH2]CC(CC)OC + [CH]1CC1; 97.9
- C-H: C[CH]C(CCC1CC1)OC + [H]; 98.2
- C-H: CCC([CH]CC1CC1)OC + [H]; 99.1
- C-H: [CH2]CC(CCC1CC1)OC + [H]; 100.8
- C-H: CCC(CC[C]1CC1)OC + [H]; 106.1
- C-H: CCC(CCC1[CH]C1)OC + [H]; 108.8

CCC(CCCN)CC(C)(C)C:

- C-C: [CH2]CC(CC)CC(C)(C)C + [CH2]N; 80.6
- C-C: [CH2]C(CC)CCCN + C[C](C)C; 83.7
- C-C: [CH2]C + CC(C)(C)C[CH]CCCN; 83.9
- C-C: CC[CH]CC(C)(C)C + [CH2]CCN; 84.0
- C-N: [CH2]CCC(CC)CC(C)(C)C + [NH2]; 84.8
- C-C: CC[CH]CCCN + [CH2]C(C)(C)C; 84.8
- C-C: CCC(CCCN)C[C](C)C + [CH3]; 85.1
- C-C: [CH2]C(CC)CC(C)(C)C + [CH2]CN; 87.8
- C-C: [CH3] + [CH2]C(CCCN)CC(C)(C)C; 88.2
- C-H: CCC(CC[CH]N)CC(C)(C)C + [H]; 91.9
- C-H: CC[C](CCCN)CC(C)(C)C + [H]; 94.2
- C-H: CCC([CH]C(C)(C)C)CCCN + [H]; 96.9
- C-H: CCC([CH]CCN)CC(C)(C)C + [H]; 97.2
- C-H: C[CH]C(CCCN)CC(C)(C)C + [H]; 97.5
- C-H: CCC(C[CH]CN)CC(C)(C)C + [H]; 98.0
- N-H: CCC(CCC[NH])CC(C)(C)C + [H]; 100.2
- C-H: [CH2]CC(CCCN)CC(C)(C)C + [H]; 101.4
- C-H: [CH2]C(C)(C)CC(CC)CCCN + [H]; 102.0

CCC(CCCl)C[N+](=O)[O-]:

- C-N: [CH2]C(CC)CCCl + O=[N+][O-]; 62.8
- C-Cl: [CH2]CC(CC)C[N+](=O)[O-] + [Cl]; 85.4
- C-C: [CH2]C + O=[N+]([O-])C[CH]CCCl; 88.1
- C-C: CC[CH]C[N+](=O)[O-] + [CH2]CCl; 88.4
- C-C: [CH2]C(CC)C[N+](=O)[O-] + [CH2]Cl; 89.2
- C-C: [CH3] + [CH2]C(CCCl)C[N+](=O)[O-]; 90.2
- C-C: CC[CH]CCCl + [CH2][N+](=O)[O-]; 90.2
- C-H: CC[C](CCCl)C[N+](=O)[O-] + [H]; 96.9
- C-H: CCC(C[CH]Cl)C[N+](=O)[O-] + [H]; 97.4
- C-H: CCC([CH][N+](=O)[O-])CCCl + [H]; 97.9
- C-H: C[CH]C(CCCl)C[N+](=O)[O-] + [H]; 98.8
- C-H: CCC([CH]CCl)C[N+](=O)[O-] + [H]; 99.1
- C-H: [CH2]CC(CCCl)C[N+](=O)[O-] + [H]; 101.4

CCC(CCN)CCN(C)C:

- C-N: CCC(CCN)CC[N]C + [CH3]; 78.3
- C-N: [CH2]CC(CC)CCN + C[N]C; 79.9
- C-C: [CH2]C(CC)CCN + [CH2]N(C)C; 81.0
- C-C: [CH2]C(CC)CCN(C)C + [CH2]N; 81.8
- C-C: [CH2]C + CN(C)CC[CH]CCN; 84.9
- C-N: [CH2]CC(CC)CCN(C)C + [NH2]; 85.5
- C-C: CC[CH]CCN + [CH2]CN(C)C; 86.8
- C-C: CC[CH]CCN(C)C + [CH2]CN; 87.5
- C-C: [CH3] + [CH2]C(CCN)CCN(C)C; 89.3
- C-H: CCC(C[CH]N)CCN(C)C + [H]; 90.5
- C-H: [CH2]N(C)CCC(CC)CCN + [H]; 92.5
- C-H: CCC(C[CH]N(C)C)CCN + [H]; 93.3
- C-H: CCC([CH]CN(C)C)CCN + [H]; 96.7
- C-H: CC[C](CCN)CCN(C)C + [H]; 96.8
- C-H: CCC([CH]CN)CCN(C)C + [H]; 96.8
- C-H: C[CH]C(CCN)CCN(C)C + [H]; 98.9
- N-H: CCC(CC[NH])CCN(C)C + [H]; 100.6
- C-H: [CH2]CC(CCN)CCN(C)C + [H]; 101.2

CCC(CCOC(C)=O)SC:

- C-S: CC[CH]CCOC(C)=O + C[S]; 72.4
- C-S: CCC([S])CCOC(C)=O + [CH3]; 73.4
- C-C: [CH2]C + CS[CH]CCOC(C)=O; 81.3
- C-C: CC[CH]SC + [CH2]COC(C)=O; 83.2
- C-C: [CH3] + [CH2]C(CCOC(C)=O)SC; 88.6
- C-C: [CH2]C(CC)SC + [CH2]OC(C)=O; 88.7
- C-O: [CH2]CC(CC)SC + CC([O])=O; 89.5
- C-H: CC[C](CCOC(C)=O)SC + [H]; 91.2
- C-H: [CH2]SC(CC)CCOC(C)=O + [H]; 93.1
- C-C: CCC(CCO[C]=O)SC + [CH3]; 93.9
- C-H: C[CH]C(CCOC(C)=O)SC + [H]; 97.4
- C-H: CCC(C[CH]OC(C)=O)SC + [H]; 98.3
- C-H: [CH2]C(=O)OCCC(CC)SC + [H]; 98.5
- C-H: CCC([CH]COC(C)=O)SC + [H]; 98.6
- C-O: CCC(CC[O])SC + C[C]=O; 99.6
- C-H: [CH2]CC(CCOC(C)=O)SC + [H]; 101.5